**Reaction thermochemistry, computed (isolated molecules, 298.15 K, ±0.7 kcal/mol)**

{"reaction": "C=CC(OC(C)=O)c1ccco1 + O[N+](=O)[O-] -> C=CC(OC(C)=O)c1cc([N+](=O)[O-])co1 + O", "type": "nitration of the aromatic ring with nitric acid", "heat_of_reaction_kcal_per_mol": -27.0, "delta_g_kcal_per_mol": -25.3, "log10_k": 18.6}
{"reaction": "C=CC(OC(C)=O)c1ccco1 + ClCl -> C=CC(Cl)(OC(C)=O)c1ccco1 + Cl", "type": "chlorination of a saturated carbon", "heat_of_reaction_kcal_per_mol": -25.8, "delta_g_kcal_per_mol": -24.4, "log10_k": 17.9}
{"reaction": "O=NOCC(F)F + C -> CCON=O + FCF", "type": "exchange of groups with methane", "heat_of_reaction_kcal_per_mol": 4.8, "delta_g_kcal_per_mol": 3.1, "log10_k": -2.3}
{"reaction": "O=NOCC(F)F + O -> OCC(F)F + O=NO", "type": "hydrolysis of the nitrite", "heat_of_reaction_kcal_per_mol": 2.5, "delta_g_kcal_per_mol": 1.8, "log10_k": -1.3}
{"reaction": "CC(=O)OC=CCN(C)C + ClCl -> CN(C)CC=COC(=O)CCl + Cl", "type": "chlorination of a saturated carbon", "heat_of_reaction_kcal_per_mol": -22.6, "delta_g_kcal_per_mol": -21.7, "log10_k": 15.9}
{"reaction": "CC(=O)OC=CCN(C)C + BrBr -> CC(=O)OC(Br)C(Br)CN(C)C", "type": "addition of bromine to the C=C bond", "heat_of_reaction_kcal_per_mol": -26.9, "delta_g_kcal_per_mol": -15.0, "log10_k": 11.0}
{"reaction": "CC(C)C1CC(C(=O)O)CO1 + CO -> COC(=O)C1COC(C(C)C)C1 + O", "type": "esterification with methanol", "heat_of_reaction_kcal_per_mol": -5.3, "delta_g_kcal_per_mol": -3.9, "log10_k": 2.8}
{"reaction": "CC(C)C1CC(C(=O)O)CO1 + C -> CC + CCC1CC(C(=O)O)CO1", "type": "exchange of groups with methane", "heat_of_reaction_kcal_per_mol": 3.8, "delta_g_kcal_per_mol": 2.6, "log10_k": -1.9}
{"reaction": "CC(CC#N)=NO + ClCl -> N#CCC(CCl)=NO + Cl", "type": "chlorination of a saturated carbon", "heat_of_reaction_kcal_per_mol": -25.1, "delta_g_kcal_per_mol": -24.6, "log10_k": 18.0}
{"reaction": "CC(CC#N)=NO + ClCl -> CC(=NO)C(Cl)C#N + Cl", "type": "chlorination of a saturated carbon", "heat_of_reaction_kcal_per_mol": -22.5, "delta_g_kcal_per_mol": -22.6, "log10_k": 16.5}
{"reaction": "O=C(O)CC(=O)S + C -> CCC(=O)S + O=CO", "type": "exchange of groups with methane", "heat_of_reaction_kcal_per_mol": 4.9, "delta_g_kcal_per_mol": 2.5, "log10_k": -1.8}
{"reaction": "O=C(O)CC(=O)S + CO -> COC(=O)CC(=O)S + O", "type": "esterification with methanol", "heat_of_reaction_kcal_per_mol": -5.8, "delta_g_kcal_per_mol": -4.7, "log10_k": 3.4}
{"reaction": "O=C(O)c1ccc2nc[nH]c2c1 -> c1ccc2[nH]cnc2c1 + O=C=O", "type": "loss of carbon dioxide", "heat_of_reaction_kcal_per_mol": -3.2, "delta_g_kcal_per_mol": -13.8, "log10_k": 10.1}
{"reaction": "O=C(O)c1ccc2nc[nH]c2c1 + O[N+](=O)[O-] -> O=C(O)c1ccc2nc[nH]c2c1[N+](=O)[O-] + O", "type": "nitration of the aromatic ring with nitric acid", "heat_of_reaction_kcal_per_mol": -24.0, "delta_g_kcal_per_mol": -22.2, "log10_k": 16.3}
{"reaction": "CC(C)CNc1cccc(CN)c1 + O[N+](=O)[O-] -> CC(C)CNc1cccc(CN)c1[N+](=O)[O-] + O", "type": "nitration of the aromatic ring with nitric acid", "heat_of_reaction_kcal_per_mol": -29.6, "delta_g_kcal_per_mol": -27.2, "log10_k": 20.0}
{"reaction": "CC(C)CNc1cccc(CN)c1 + ClCl -> CC(C)CNc1ccc(Cl)c(CN)c1 + Cl", "type": "chlorination of the aromatic ring", "heat_of_reaction_kcal_per_mol": -30.1, "delta_g_kcal_per_mol": -29.2, "log10_k": 21.4}